Geometry and vibrations (computed, gas phase, Å, at the energy minimum)

**CC(C)O[C@@H](CNc1cccc(C#N)c1)Cc1nnn[nH]1, C14H18N6O**

Vibrational wavenumbers, cm⁻¹: 20, 25, 26, 49, 50, 53, 75, 91, 132, 140, 177, 189, 222, 226, 254, 266, 309, 318, 360, 379, 388, 422, 440, 456, 470, 486, 529, 548, 567, 590, 605, 636, 669, 699, 701, 734, 739, 793, 798, 828, 864, 885, 896, 914, 920, 934, 951, 985, 988, 1003, 1008, 1037, 1068, 1078, 1087, 1105, 1112, 1116, 1150, 1158, 1182, 1186, 1196, 1209, 1214, 1244, 1275, 1297, 1324, 1340, 1350, 1354, 1362, 1374, 1382, 1404, 1411, 1420, 1428, 1444, 1466, 1483, 1490, 1492, 1503, 1505, 1515, 1528, 1564, 1596, 1633, 1656, 2282, 2997, 3039, 3043, 3051, 3061, 3066, 3110, 3117, 3122, 3124, 3125, 3132, 3187, 3188, 3203, 3221, 3565, 3652
Zero-point energy: 199.9 kcal/mol
Entropy at 298.15 K (vibrations below 60 cm^-1 counted as 60): 614.1 J/(mol K)
Rotational constants (GHz): 0.429, 0.186, 0.140

39
C14H18N6O
C -0.001 0.756 -3.463
C 1.134 -0.033 -2.839
C 1.871 -0.870 -3.861
O 0.627 -0.942 -1.856
C 0.319 -0.343 -0.606
C -0.974 -0.996 -0.111
N -1.288 -0.727 1.274
C -1.512 0.562 1.723
C -1.967 1.581 0.875
C -2.226 2.853 1.373
C -2.037 3.151 2.714
C -1.579 2.137 3.559
C -1.368 2.419 4.951
N -1.196 2.655 6.072
C -1.316 0.859 3.077
C 1.482 -0.557 0.367
C 1.611 -1.993 0.716
N 1.327 -2.547 1.876
N 1.503 -3.888 1.705
N 1.869 -4.155 0.501
N 1.947 -2.972 -0.135
H 0.385 1.466 -4.194
H -0.557 1.318 -2.713
H -0.689 0.076 -3.965
H 1.837 0.653 -2.353
H 2.714 -1.388 -3.405
H 2.251 -0.242 -4.665
H 1.196 -1.610 -4.288
H 0.174 0.733 -0.727
H -0.877 -2.075 -0.224
H -1.796 -0.692 -0.759
H -0.782 -1.310 1.924
H -2.137 1.380 -0.173
H -2.582 3.620 0.700
H -2.234 4.136 3.106
H -0.962 0.091 3.752
H 2.399 -0.189 -0.093
H 1.321 0.002 1.288
H 2.113 -2.916 -1.125

**O=COC(=O)[C@@H]1CCO[C@H](N[C@H](Cl)c2ccccc2)N1, C13H15ClN2O4**

Vibrational wavenumbers, cm⁻¹: 18, 22, 31, 45, 59, 72, 95, 108, 123, 162, 169, 190, 210, 249, 277, 298, 328, 350, 369, 410, 448, 494, 512, 533, 566, 586, 614, 622, 630, 708, 714, 746, 758, 785, 807, 815, 862, 864, 895, 929, 941, 950, 986, 992, 1008, 1010, 1018, 1040, 1047, 1056, 1090, 1104, 1107, 1116, 1157, 1174, 1185, 1192, 1195, 1215, 1237, 1243, 1270, 1280, 1314, 1331, 1337, 1350, 1373, 1382, 1385, 1395, 1409, 1418, 1480, 1492, 1508, 1509, 1523, 1535, 1637, 1654, 1823, 1844, 2988, 3026, 3043, 3054, 3080, 3107, 3118, 3121, 3176, 3185, 3194, 3203, 3210, 3509, 3517
Zero-point energy: 173.4 kcal/mol
Entropy at 298.15 K (vibrations below 60 cm^-1 counted as 60): 592.2 J/(mol K)
Rotational constants (GHz): 0.575, 0.135, 0.125

35
C13H15ClN2O4
O -6.696 0.749 -0.925
C -5.683 1.367 -0.888
O -4.499 0.733 -0.559
C -3.357 1.496 -0.524
O -3.318 2.664 -0.783
C -2.198 0.667 -0.046
C -2.309 0.485 1.477
C -1.020 -0.144 1.977
O 0.095 0.633 1.579
C 0.185 0.697 0.149
N 1.361 1.418 -0.216
C 2.577 0.847 0.327
Cl 3.915 1.962 -0.128
C 2.833 -0.528 -0.217
C 2.744 -0.772 -1.587
C 2.976 -2.048 -2.079
C 3.297 -3.088 -1.208
C 3.383 -2.846 0.157
C 3.150 -1.566 0.652
N -0.962 1.308 -0.457
H -5.557 2.431 -1.090
H -2.260 -0.314 -0.523
H -3.167 -0.139 1.728
H -2.435 1.462 1.948
H -0.920 -1.164 1.583
H -0.998 -0.194 3.063
H 0.260 -0.331 -0.220
H 1.285 2.384 0.080
H 2.596 0.826 1.416
H 2.491 0.043 -2.252
H 2.909 -2.236 -3.142
H 3.478 -4.081 -1.595
H 3.631 -3.650 0.836
H 3.214 -1.372 1.715
H -1.003 2.300 -0.249

**COC(=O)c1ccc(C)c(NN)c1C, C10H14N2O2**

Vibrational wavenumbers, cm⁻¹: 45, 74, 96, 117, 134, 166, 182, 195, 216, 247, 271, 284, 318, 325, 354, 360, 387, 438, 506, 529, 556, 586, 633, 690, 764, 784, 784, 818, 848, 914, 939, 969, 972, 1009, 1052, 1058, 1063, 1094, 1164, 1178, 1186, 1215, 1239, 1250, 1293, 1308, 1320, 1328, 1415, 1419, 1451, 1474, 1484, 1489, 1496, 1500, 1507, 1509, 1517, 1543, 1624, 1652, 1691, 1772, 3029, 3045, 3064, 3089, 3112, 3130, 3145, 3153, 3177, 3181, 3224, 3457, 3569, 3602
Zero-point energy: 146.9 kcal/mol
Entropy at 298.15 K (vibrations below 60 cm^-1 counted as 60): 491.4 J/(mol K)
Rotational constants (GHz): 1.285, 0.443, 0.341

28
C10H14N2O2
C 4.473 0.314 1.037
O 3.286 -0.153 0.391
C 2.160 0.465 0.792
O 2.156 1.318 1.647
C 0.966 -0.009 0.044
C 1.144 -0.550 -1.230
C 0.047 -0.944 -1.976
C -1.244 -0.791 -1.482
C -2.425 -1.200 -2.318
C -1.419 -0.253 -0.197
N -2.723 -0.120 0.335
N -3.173 1.215 0.588
C -0.318 0.117 0.595
C -0.548 0.544 2.019
H 4.623 1.372 0.836
H 5.282 -0.274 0.619
H 4.405 0.165 2.111
H 2.142 -0.651 -1.627
H 0.189 -1.358 -2.965
H -2.097 -1.502 -3.310
H -2.960 -2.044 -1.878
H -3.137 -0.382 -2.434
H -3.406 -0.544 -0.270
H -2.673 1.862 -0.014
H -2.930 1.450 1.540
H -1.468 0.086 2.381
H -0.629 1.627 2.112
H 0.276 0.239 2.655

**C=Cc1nc(C)cs1, C6H7NS**

Vibrational wavenumbers, cm⁻¹: 64, 132, 182, 203, 263, 315, 464, 483, 557, 586, 634, 710, 715, 749, 877, 932, 980, 1001, 1012, 1025, 1065, 1166, 1262, 1305, 1341, 1415, 1431, 1486, 1494, 1507, 1575, 1678, 3049, 3119, 3140, 3150, 3190, 3249, 3254
Zero-point energy: 72.6 kcal/mol
Entropy at 298.15 K (vibrations below 60 cm^-1 counted as 60): 369.2 J/(mol K)
Rotational constants (GHz): 3.953, 1.273, 0.969

15
C6H7NS
C -0.977 3.097 -0.622
C -0.790 1.836 -1.023
C -0.248 0.765 -0.198
N -0.102 -0.455 -0.642
C 0.424 -1.280 0.324
C 0.665 -2.716 0.000
C 0.678 -0.669 1.516
S 0.254 0.989 1.445
H -1.387 3.836 -1.293
H -0.728 3.420 0.381
H -1.046 1.527 -2.027
H 1.363 -2.803 -0.831
H 1.074 -3.245 0.857
H -0.265 -3.197 -0.299
H 1.086 -1.105 2.412

**CSC[C@@H](Cl)[N+](=O)[O-], C3H6ClNO2S**

Vibrational wavenumbers, cm⁻¹: 55, 64, 104, 151, 206, 227, 244, 301, 352, 485, 644, 706, 717, 781, 855, 867, 935, 983, 1020, 1082, 1201, 1246, 1295, 1341, 1369, 1390, 1448, 1473, 1496, 1628, 3056, 3076, 3138, 3151, 3156, 3173
Zero-point energy: 62.1 kcal/mol
Entropy at 298.15 K (vibrations below 60 cm^-1 counted as 60): 404.1 J/(mol K)
Rotational constants (GHz): 2.114, 1.031, 0.814

14
C3H6ClNO2S
C -1.798 0.393 -0.890
S -0.239 1.209 -1.295
C 0.695 1.017 0.235
C 1.398 -0.317 0.349
Cl 2.437 -0.370 1.776
N 0.381 -1.425 0.481
O -0.422 -1.339 1.393
O 0.422 -2.306 -0.361
H -2.490 0.683 -1.677
H -1.711 -0.689 -0.878
H -2.175 0.753 0.064
H 0.057 1.170 1.104
H 1.460 1.791 0.226
H 1.985 -0.568 -0.525

**COC(=O)c1cccc2cc(C)[nH]c12, C11H11NO2**

Vibrational wavenumbers, cm⁻¹: 59, 101, 119, 127, 137, 161, 181, 241, 267, 312, 324, 350, 417, 482, 485, 558, 565, 588, 633, 664, 706, 753, 762, 792, 810, 833, 879, 930, 948, 981, 993, 1017, 1066, 1066, 1079, 1169, 1170, 1186, 1211, 1227, 1239, 1314, 1326, 1368, 1382, 1424, 1435, 1480, 1485, 1490, 1496, 1508, 1508, 1530, 1611, 1639, 1662, 1742, 3040, 3066, 3101, 3142, 3148, 3180, 3183, 3200, 3218, 3252, 3644
Zero-point energy: 126.0 kcal/mol
Entropy at 298.15 K (vibrations below 60 cm^-1 counted as 60): 458.3 J/(mol K)
Rotational constants (GHz): 1.141, 0.528, 0.363

25
C11H11NO2
C -3.361 -0.286 2.680
O -2.573 -0.873 1.640
C -1.546 -0.118 1.230
O -1.309 0.978 1.698
C -0.744 -0.745 0.169
C -1.014 -2.007 -0.356
C -0.211 -2.555 -1.361
C 0.880 -1.861 -1.869
C 1.179 -0.594 -1.363
C 2.194 0.384 -1.628
C 1.964 1.445 -0.796
C 2.703 2.725 -0.640
N 0.851 1.176 -0.025
C 0.357 -0.054 -0.348
H -3.788 0.656 2.345
H -4.141 -1.007 2.894
H -2.751 -0.106 3.561
H -1.856 -2.562 0.028
H -0.447 -3.536 -1.746
H 1.491 -2.300 -2.646
H 2.995 0.313 -2.344
H 3.084 2.839 0.375
H 3.546 2.752 -1.325
H 2.061 3.580 -0.854
H 0.436 1.758 0.683